Computed conformers (gas phase, atoms numbered as in the SMILES, hydrogens last, ±0.4 kJ/mol):

Sc1ccc2ccc(Br)cc2n1

| conformer | shape | relative energy (kJ/mol) |
| --- | --- | --- |
| 1 | H13-S1-C2-C3 -180° | 0.00 |
| 2 | H13-S1-C2-C3 0° | 4.66 |

O=C(CBr)O/N=C/O

| conformer | shape | relative energy (kJ/mol) |
| --- | --- | --- |
| 1 | O1-C2-C3-Br4 -103°; O1-C2-O5-N6 1°; C2-O5-N6-C7 167°; N6-C7-O8-H12 1° | 0.00 |
| 2 | O1-C2-C3-Br4 103°; O1-C2-O5-N6 176°; C2-O5-N6-C7 170°; N6-C7-O8-H12 1° | 2.89 |
| 3 | O1-C2-C3-Br4 0°; O1-C2-O5-N6 0°; C2-O5-N6-C7 179°; N6-C7-O8-H12 0° | 3.66 |
| 4 | O1-C2-C3-Br4 0°; O1-C2-O5-N6 180°; C2-O5-N6-C7 -179°; N6-C7-O8-H12 0° | 5.77 |
| 5 | O1-C2-C3-Br4 103°; O1-C2-O5-N6 175°; C2-O5-N6-C7 169°; N6-C7-O8-H12 179° | 18.12 |

CCOc1cc(Cc2cnc(NNC(N)=O)s2)[nH]n1

| conformer | shape | relative energy (kJ/mol) |
| --- | --- | --- |
| 1 | C1-C2-O3-C4 180°; C2-O3-C4-C5 -179°; C5-C6-C7-C8 142°; C6-C7-C8-C9 117°; N10-C11-N12-N13 -160° | 0.00 |
| 2 | C1-C2-O3-C4 -79°; C2-O3-C4-C5 179°; C5-C6-C7-C8 145°; C6-C7-C8-C9 117°; N10-C11-N12-N13 -160° | 2.35 |
| 3 | C1-C2-O3-C4 81°; C2-O3-C4-C5 -179°; C5-C6-C7-C8 -162°; C6-C7-C8-C9 101°; N10-C11-N12-N13 160° | 4.25 |
| 4 | C1-C2-O3-C4 80°; C2-O3-C4-C5 -178°; C5-C6-C7-C8 -166°; C6-C7-C8-C9 105°; N10-C11-N12-N13 161° | 4.41 |
| 5 | C1-C2-O3-C4 180°; C2-O3-C4-C5 178°; C5-C6-C7-C8 -149°; C6-C7-C8-C9 -113°; N10-C11-N12-N13 25° | 10.66 |